Heats of reaction, computed (gas phase, 298.15 K, ±0.6 kcal/mol)

reaction: ΔH (kcal/mol) | Gibbs energy of reaction (kcal/mol) | log10 K
O=C(CC1CCC1)c1ccncc1 + chlorine (ClCl) -> O=C(CC1CCC1)c1ccncc1Cl + hydrogen chloride (Cl): -25.0 | -24.3 | 17.8
O=C(CC1CCC1)c1ccncc1 + nitric acid (O[N+](=O)[O-]) -> O=C(CC1CCC1)c1ccncc1[N+](=O)[O-] + water (O): -23.3 | -21.5 | 15.7
O=C(CC1CCC1)c1ccncc1 + methanol (CO) -> COC(O)(CC1CCC1)c1ccncc1: -9.0 | 4.2 | -3.1
O=C(CC1CCC1)c1ccncc1 + chlorine (ClCl) -> O=C(CC1(Cl)CCC1)c1ccncc1 + hydrogen chloride (Cl): -31.7 | -30.3 | 22.2
O=C(CCF)C1CCC1 + hydroxylamine (NO) -> ON=C(CCF)C1CCC1 + water (O): -10.9 | -9.2 | 6.7
O=C(CCF)C1CCC1 + hydrogen ([H][H]) -> CCCCC(=O)CCF: -34.2 | -27.5 | 20.1
O=C(CCF)C1CCC1 + hydrogen cyanide (C#N) -> N#CC(O)(CCF)C1CCC1: -11.8 | 0.2 | -0.2
O=C(CCF)C1CCC1 + water (O) -> OC(O)(CCF)C1CCC1: -7.0 | 5.4 | -3.9
O=C(CCO)CC(F)(F)F + chlorine (ClCl) -> O=C(CCO)C(Cl)C(F)(F)F + hydrogen chloride (Cl): -22.4 | -21.7 | 15.9
O=C(CCO)CC(F)(F)F + methane (C) -> CC(=O)CCO + CC(F)(F)F: -2.9 | -5.0 | 3.7
O=C(CCO)CC(F)(F)F + hydrogen ([H][H]) -> OCCC(O)CC(F)(F)F: -16.8 | -7.8 | 5.7
O=C(CCO)CC(F)F + hydroxylamine (NO) -> OCCC(CC(F)F)=NO + water (O): -11.4 | -9.6 | 7.0
O=C(CCO)CC(F)F + methane (C) -> CC(=O)CCO + CC(F)F: -0.4 | -2.9 | 2.1
O=C(CCO)CC(F)F + methylamine (CN) -> CN=C(CCO)CC(F)F + water (O): -0.1 | 1.4 | -1.0
O=C(CCO)CC(F)F + methanol (CO) -> COC(O)(CCO)CC(F)F: -8.2 | 5.2 | -3.8
O=C(CCO)Cc1ccccc1 -> C=CC(=O)Cc1ccccc1 + water (O): 10.9 | -0.5 | 0.4
O=C(CCO)Cc1ccccc1 + chlorine (ClCl) -> O=C(Cc1ccccc1)C(Cl)CO + hydrogen chloride (Cl): -28.0 | -27.1 | 19.8
O=C(CCO)Cc1ccccc1 + methane (C) -> (2-oxopropyl)benzene (CC(=O)Cc1ccccc1) + ethanol (CCO): 5.0 | 1.7 | -1.2
O=C(CCO)Cc1ccccc1 + hydrogen ([H][H]) -> OCCC(O)Cc1ccccc1: -14.0 | -5.2 | 3.8
O=C(CCc1ccccc1)c1ccco1 + methanol (CO) -> COC(O)(CCc1ccccc1)c1ccco1: -7.1 | 6.0 | -4.4
O=C(CCc1ccccc1)c1ccco1 + hydrogen cyanide (C#N) -> N#CC(O)(CCc1ccccc1)c1ccco1: -7.2 | 4.0 | -2.9
O=C(CCc1ccccc1)c1ccco1 + water (O) -> OC(O)(CCc1ccccc1)c1ccco1: -2.4 | 9.2 | -6.7
O=C(CCc1ccccc1)c1ccco1 + nitric acid (O[N+](=O)[O-]) -> O=C(CCc1ccccc1[N+](=O)[O-])c1ccco1 + water (O): -29.4 | -27.5 | 20.2
O=C(CCl)Cc1cccs1 + nitric acid (O[N+](=O)[O-]) -> O=C(CCl)Cc1sccc1[N+](=O)[O-] + water (O): -30.0 | -28.1 | 20.6
O=C(CCl)Cc1cccs1 + methane (C) -> 2-ethylthiophene (CCc1cccs1) + O=CCCl: 9.5 | 6.7 | -4.9
O=C(CCl)Cc1cccs1 + chlorine (ClCl) -> O=C(CCl)Cc1sccc1Cl + hydrogen chloride (Cl): -27.9 | -27.0 | 19.8
O=C(CCl)Cc1cccs1 + water (O) -> O=C(CO)Cc1cccs1 + hydrogen chloride (Cl): 2.5 | 3.1 | -2.3
O=C(CCl)c1cccs1 + water (O) -> O=C(CO)c1cccs1 + hydrogen chloride (Cl): 0.9 | 1.6 | -1.2
O=C(CCl)c1cccs1 + chlorine (ClCl) -> O=C(c1cccs1)C(Cl)Cl + hydrogen chloride (Cl): -25.1 | -24.2 | 17.7
O=C(CCl)c1cccs1 + chlorine (ClCl) -> O=C(CCl)c1cc(Cl)cs1 + hydrogen chloride (Cl): -26.9 | -26.4 | 19.4
O=C(CCl)c1cccs1 + hydroxylamine (NO) -> ON=C(CCl)c1cccs1 + water (O): -11.6 | -9.5 | 6.9